Heats of reaction (computed, gas phase, 298.15 K, machine-learned potential, ±2 kJ/mol)

reaction: type | ΔH (kJ/mol) | Gibbs energy of reaction (kJ/mol)
Cc1ncno1 + nitric acid, O[N+](=O)[O-] -> Cc1nc([N+](=O)[O-])no1 + water, O: nitration of the aromatic ring with nitric acid | -75 | -71
Cc1ncno1 + chlorine, ClCl -> Cc1nc(Cl)no1 + hydrogen chloride, Cl: chlorination of the aromatic ring | -107 | -105